# Calculated geometry (gas phase, Å, at the energy minimum)

25
C8H10BN3O3
N -0.270 0.775 -1.598
B -1.703 0.983 1.100
N 2.349 2.287 0.550
H 2.705 -2.126 1.555
H 2.735 -0.540 -0.707
H -1.284 -1.083 -1.763
C 2.096 1.244 0.121
H -2.319 -1.027 0.463
C 1.779 -0.072 -0.459
O -2.438 0.896 2.239
O -0.454 -1.981 1.752
H -2.299 0.348 -1.564
N 0.774 -2.503 2.155
C -1.374 -0.125 -1.236
C 1.073 -0.957 0.525
H -0.506 1.249 -2.457
C -1.469 -0.368 0.272
H 0.909 -0.873 -2.236
O -1.200 2.172 0.696
H 1.627 0.735 -2.433
C -0.261 -1.064 0.790
H -0.663 2.061 -0.104
C 1.019 0.116 -1.776
C 1.662 -1.887 1.423
H -2.489 1.741 2.692
SMILES: N#C[C@@H]1CNC[C@H](B(O)O)c2oncc21

37
C11H15N9O2
C -3.119 1.880 0.648
H -5.202 2.723 -0.361
H -3.762 1.062 0.293
N 4.122 -0.710 0.545
N 1.149 -1.486 -2.249
N 0.171 -0.543 -2.325
C 5.168 -0.312 1.466
H -2.806 1.041 2.601
H -1.947 -2.963 0.595
N -2.096 -0.991 1.156
N -3.883 3.014 1.142
H 0.442 1.206 0.936
N 1.847 -0.889 -0.079
C 2.150 -1.537 -1.255
C -1.428 0.170 1.257
N -0.142 -2.032 0.280
H -4.383 4.136 -0.410
H -4.399 2.738 1.967
H 5.058 0.739 1.719
N 0.050 -1.983 -4.073
H -2.519 2.219 -0.199
H -1.293 -0.323 -3.795
C -0.451 -0.884 -3.429
H 6.125 -0.466 0.978
H -1.530 2.146 2.068
C 2.847 -0.470 0.878
C -1.417 -2.023 0.673
C 1.055 -2.328 -3.311
O 3.191 -2.093 -1.519
H 5.131 -0.892 2.387
N -4.852 3.489 0.210
C 0.489 -0.872 0.373
H 1.734 -3.149 -3.452
C -2.203 1.352 1.747
H 4.309 -1.338 -0.219
O 2.494 0.095 1.889
C -0.101 0.278 0.867
SMILES: CNC(=O)N(C(=O)n1cncn1)c1cc(CCNN)ncn1

21
C6H7N3O4S
C -2.053 -1.635 1.531
H 3.493 1.203 1.220
C 0.165 0.550 -0.352
H -2.884 -2.223 1.877
C -1.109 0.187 -3.489
N 0.001 -0.745 1.672
O -1.000 -0.060 -2.142
N -0.913 -1.520 2.251
O 0.842 2.224 1.523
C 2.721 0.566 0.793
C -1.871 -0.893 0.391
H 3.086 0.077 -0.106
S 1.418 1.662 0.343
C -0.571 -0.353 0.528
H 2.343 -0.143 1.523
H -2.561 -0.758 -0.418
H -0.398 0.948 -3.822
O -1.909 -0.398 -4.143
O 1.885 2.499 -0.713
H -0.701 -1.935 3.139
N 0.015 0.746 -1.606
SMILES: CS(=O)(=O)/C(=N/OC=O)c1cc[nH]n1